Conformers, computed (isolated molecules, atoms numbered as in the SMILES, hydrogens last, machine-learned potential, ±0.4 kJ/mol):

COc1cccc([C@@](F)(CCl)c2ccnnc2)n1

| conformer | shape | relative energy (kJ/mol) |
| --- | --- | --- |
| 1 | C1-O2-C3-C4 179°; C6-C7-C8-F9 7°; C7-C8-C10-Cl11 -57°; C7-C8-C12-C13 115° | 0.00 |
| 2 | C1-O2-C3-C4 178°; C6-C7-C8-F9 1°; C7-C8-C10-Cl11 -57°; C7-C8-C12-C13 111° | 0.18 |
| 3 | C1-O2-C3-C4 179°; C6-C7-C8-F9 7°; C7-C8-C10-Cl11 179°; C7-C8-C12-C13 -72° | 3.03 |
| 4 | C1-O2-C3-C4 0°; C6-C7-C8-F9 10°; C7-C8-C10-Cl11 -58°; C7-C8-C12-C13 -60° | 14.55 |
| 5 | C1-O2-C3-C4 179°; C6-C7-C8-F9 32°; C7-C8-C10-Cl11 83°; C7-C8-C12-C13 136° | 15.22 |

COc1cccc(C(F)(F)F)c1Nc1nnnn1C

| conformer | shape | relative energy (kJ/mol) |
| --- | --- | --- |
| 1 | C1-O2-C3-C4 1°; C6-C7-C8-F9 116°; C7-C12-N13-C14 147°; C12-N13-C14-N15 137° | 0.00 |
| 2 | C1-O2-C3-C4 98°; C6-C7-C8-F9 -126°; C7-C12-N13-C14 155°; C12-N13-C14-N15 132° | 3.13 |
| 3 | C1-O2-C3-C4 -5°; C6-C7-C8-F9 -116°; C7-C12-N13-C14 84°; C12-N13-C14-N15 27° | 6.82 |
| 4 | C1-O2-C3-C4 2°; C6-C7-C8-F9 41°; C7-C12-N13-C14 -61°; C12-N13-C14-N15 -15° | 10.05 |

COc1cccc(C(F)F)c1CO

| conformer | shape | relative energy (kJ/mol) |
| --- | --- | --- |
| 1 | C1-O2-C3-C4 -4°; C6-C7-C8-F9 108°; C7-C11-C12-O13 -114°; C11-C12-O13-H23 -62° | 0.00 |
| 2 | C1-O2-C3-C4 3°; C6-C7-C8-F9 121°; C7-C11-C12-O13 118°; C11-C12-O13-H23 63° | 2.70 |
| 3 | C1-O2-C3-C4 3°; C6-C7-C8-F9 -119°; C7-C11-C12-O13 -91°; C11-C12-O13-H23 63° | 3.73 |
| 4 | C1-O2-C3-C4 -2°; C6-C7-C8-F9 -6°; C7-C11-C12-O13 53°; C11-C12-O13-H23 -174° | 7.61 |
| 5 | C1-O2-C3-C4 -91°; C6-C7-C8-F9 119°; C7-C11-C12-O13 90°; C11-C12-O13-H23 -64° | 9.54 |

COc1cccc(C)c1O[C@@H]1CCN[C@@H]1C(N)=O

| conformer | shape | relative energy (kJ/mol) |
| --- | --- | --- |
| 1 | C1-O2-C3-C4 0°; C7-C9-O10-C11 -134°; C9-O10-C11-C12 -120°; N14-C15-C16-N17 -1°; C15-C16-N17-H35 -176° | 0.00 |
| 2 | C1-O2-C3-C4 109°; C7-C9-O10-C11 127°; C9-O10-C11-C12 -70°; N14-C15-C16-N17 -6°; C15-C16-N17-H35 -177° | 0.12 |
| 3 | C1-O2-C3-C4 -5°; C7-C9-O10-C11 76°; C9-O10-C11-C12 -164°; N14-C15-C16-N17 28°; C15-C16-N17-H35 -4° | 7.28 |
| 4 | C1-O2-C3-C4 105°; C7-C9-O10-C11 70°; C9-O10-C11-C12 164°; N14-C15-C16-N17 11°; C15-C16-N17-H35 2° | 7.92 |
| 5 | C1-O2-C3-C4 110°; C7-C9-O10-C11 120°; C9-O10-C11-C12 -80°; N14-C15-C16-N17 -22°; C15-C16-N17-H35 179° | 9.15 |

COc1cccc(C)c1O[C@@H]1CCN[C@H]1C(N)=O

| conformer | shape | relative energy (kJ/mol) |
| --- | --- | --- |
| 1 | C1-O2-C3-C4 -16°; C7-C9-O10-C11 127°; C9-O10-C11-C12 -127°; N14-C15-C16-N17 -5°; C15-C16-N17-H35 -3° | 0.00 |
| 2 | C1-O2-C3-C4 0°; C7-C9-O10-C11 -80°; C9-O10-C11-C12 -78°; N14-C15-C16-N17 -10°; C15-C16-N17-H35 -3° | 1.49 |
| 3 | C1-O2-C3-C4 -2°; C7-C9-O10-C11 106°; C9-O10-C11-C12 -74°; N14-C15-C16-N17 178°; C15-C16-N17-H35 -20°; hydrogen bond N14-H···O18 2.20 Å | 4.85 |
| 4 | C1-O2-C3-C4 -3°; C7-C9-O10-C11 110°; C9-O10-C11-C12 -74°; N14-C15-C16-N17 180°; C15-C16-N17-H35 -20°; hydrogen bond N14-H···O18 2.20 Å | 5.10 |

COc1cccc(/C=N/O)c1

| conformer | shape | relative energy (kJ/mol) |
| --- | --- | --- |
| 1 | C1-O2-C3-C4 -180°; C6-C7-C8-N9 180°; C8-N9-O10-H19 180° | 0.00 |
| 2 | C1-O2-C3-C4 -1°; C6-C7-C8-N9 -1°; C8-N9-O10-H19 180° | 2.51 |
| 3 | C1-O2-C3-C4 0°; C6-C7-C8-N9 -179°; C8-N9-O10-H19 -180° | 3.32 |
| 4 | C1-O2-C3-C4 -180°; C6-C7-C8-N9 0°; C8-N9-O10-H19 180° | 3.38 |